Calculated vibrations of O=C(NC1CC1)N[N+](=O)[O-], C4H7N3O3 (isolated molecules, harmonic):

Harmonic vibrations (cm^-1): 41, 50, 93, 113, 137, 252, 353, 380, 439, 468, 557, 584, 723, 748, 767, 781, 797, 838, 871, 939, 1022, 1034, 1061, 1079, 1086, 1131, 1200, 1212, 1230, 1264, 1376, 1397, 1412, 1470, 1516, 1568, 1656, 1802, 3155, 3163, 3172, 3246, 3260, 3610, 3620
Zero-point energy: 339.0 kJ/mol
Entropy at 298.15 K (vibrations below 60 cm^-1 counted as 60): 410.2 J/(mol K)
Rotational constants (GHz): 2.948, 0.764, 0.639